Calculated positions (Å) and forces (meV/Å, ±9), one bond to hydrogen stretched or pressed. Atoms in the order of the SMILES, hydrogens last

molecule	bond	relaxed length (Å)	length (Å)	force on H, away from its neighbour (meV/Å)	energy above the relaxed shape (meV)
O=C(CCF)OCCF	C4–H12	1.087	1.000	3763	151
CSC1=CCC[C@H]1Cc1ccccc1	C12–H28	1.081	1.188	-2781	166

O=C(CCF)OCCF

{"atoms": ["O", "C", "C", "C", "F", "O", "C", "C", "F", "H", "H", "H", "H", "H", "H", "H", "H"],
 "positions": [[0.134, 1.005, -0.902], [0.354, 0.083, -0.157], [1.692, -0.208, 0.472], [2.825, 0.132, -0.462], [2.817, -0.761, -1.524], [-0.575, -0.8, 0.238], [-1.893, -0.579, -0.283], [-2.625, 0.485, 0.486], [-2.871, 0.049, 1.777], [1.74, -1.25, 0.78], [1.768, 0.41, 1.37], [3.708, 0.046, -0.001], [2.708, 1.133, -0.87], [-1.829, -0.293, -1.332], [-2.399, -1.534, -0.183], [-2.044, 1.402, 0.542], [-3.584, 0.687, 0.008]],
 "forces": [[4.0, -21.0, 26.0], [-1.0, 17.0, -17.0], [-70.0, 13.0, -36.0], [-3177.0, 371.0, -1584.0], [-21.0, -70.0, -104.0], [-5.0, -9.0, 11.0], [13.0, 44.0, -26.0], [13.0, -28.0, 8.0], [0.0, 8.0, -2.0], [9.0, 9.0, -3.0], [1.0, 4.0, 5.0], [3325.0, -339.0, 1729.0], [-68.0, 17.0, -21.0], [0.0, -3.0, 14.0], [-13.0, -18.0, 8.0], [0.0, 4.0, -2.0], [-9.0, 0.0, -5.0]]}

CSC1=CCC[C@H]1Cc1ccccc1

{"atoms": ["C", "S", "C", "C", "C", "C", "C", "C", "C", "C", "C", "C", "C", "C", "H", "H", "H", "H", "H", "H", "H", "H", "H", "H", "H", "H", "H", "H", "H", "H"],
 "positions": [[-2.177, 2.431, 2.039], [-1.834, 2.445, 0.277], [-0.239, 1.745, 0.248], [0.527, 1.331, 1.264], [1.813, 0.723, 0.77], [1.854, 1.157, -0.706], [0.396, 1.468, -1.097], [-0.307, 0.322, -1.859], [-0.254, -1.003, -1.15], [0.718, -1.95, -1.474], [0.798, -3.158, -0.789], [-0.101, -3.439, 0.234], [-1.085, -2.509, 0.556], [-1.161, -1.304, -0.131], [-2.154, 1.414, 2.424], [-3.173, 2.846, 2.169], [-1.457, 3.046, 2.572], [0.258, 1.372, 2.31], [2.683, 1.076, 1.324], [1.782, -0.366, 0.872], [2.302, 0.404, -1.353], [2.445, 2.068, -0.794], [0.342, 2.352, -1.736], [0.171, 0.229, -2.836], [-1.346, 0.605, -2.032], [1.416, -1.741, -2.276], [1.558, -3.879, -1.057], [-0.038, -4.471, 0.819], [-1.796, -2.725, 1.341], [-1.93, -0.584, 0.119]],
 "forces": [[-23.0, -7.0, -10.0], [-1.0, 2.0, -8.0], [-15.0, 15.0, -23.0], [16.0, -16.0, 37.0], [-34.0, -43.0, -3.0], [21.0, 6.0, 3.0], [-14.0, -27.0, -11.0], [25.0, -2.0, 22.0], [-5.0, 18.0, -32.0], [-16.0, 9.0, 14.0], [54.0, -144.0, 39.0], [132.0, -2206.0, 1254.0], [-24.0, -116.0, 90.0], [29.0, 15.0, -16.0], [1.0, -11.0, 4.0], [6.0, 1.0, -4.0], [15.0, 16.0, 15.0], [4.0, -1.0, -14.0], [21.0, 7.0, 13.0], [1.0, 29.0, -4.0], [-2.0, 4.0, 1.0], [1.0, 1.0, -5.0], [-1.0, 14.0, -3.0], [-6.0, 0.0, 0.0], [-14.0, 6.0, -4.0], [-6.0, -7.0, 8.0], [-16.0, 23.0, 3.0], [-146.0, 2416.0, -1370.0], [2.0, 2.0, -1.0], [-4.0, -4.0, 5.0]]}